## Computed conformers of C(=C/[C@H]1O[C@H]1/C=N/[C@H]1CCCN1)/c1nncc2ccncc12 (gas phase, atoms numbered as in the SMILES, hydrogens last, from a machine-learned potential, ±0.4 kJ/mol)

{"conformer": "1", "shape": "C1-C2-C3-O4 -131°; O4-C5-C6-N7 -157°; C6-N7-C8-C9 -120°; C2-C1-C13-N14 -45°", "relative_energy_kj_per_mol": 0.0}
{"conformer": "2", "shape": "C1-C2-C3-O4 -136°; O4-C5-C6-N7 -153°; C6-N7-C8-C9 120°; C2-C1-C13-N14 -34°", "relative_energy_kj_per_mol": 12.3}
{"conformer": "3", "shape": "C1-C2-C3-O4 6°; O4-C5-C6-N7 -150°; C6-N7-C8-C9 117°; C2-C1-C13-N14 -116°", "relative_energy_kj_per_mol": 12.5}
{"conformer": "4", "shape": "C1-C2-C3-O4 168°; O4-C5-C6-N7 -161°; C6-N7-C8-C9 115°; C2-C1-C13-N14 -125°", "relative_energy_kj_per_mol": 14.3}